Computed enthalpies of isomers of C15H20O (gas phase, 298.15 K, from a machine-learned potential, ±1.1 kJ/mol):

isomer: enthalpy above the lowest of these (kJ/mol)
CC(C)(C)/C=C(/Oc1ccccc1)C1CC1: 8
CC(C)(C)/C=C(\Oc1ccccc1)C1CC1: 0